Relaxed molecules: calculated positions (Å); atoms in the order of the SMILES, hydrogens last

FC(F)(F)C[C@H](Cl)[C@H]1CO1:

| atom | x (Å) | y (Å) | z (Å) |
| --- | --- | --- | --- |
| F1 | -0.645 | -1.933 | 1.807 |
| C2 | -1.415 | -0.842 | 1.696 |
| F3 | -1.237 | -0.119 | 2.802 |
| F4 | -2.689 | -1.253 | 1.692 |
| C5 | -1.107 | -0.082 | 0.431 |
| C6 | 0.356 | 0.284 | 0.254 |
| Cl7 | 0.838 | 1.640 | 1.315 |
| C8 | 0.623 | 0.694 | -1.166 |
| C9 | 1.858 | 0.299 | -1.828 |
| O10 | 0.628 | -0.394 | -2.086 |
| H11 | -1.737 | 0.805 | 0.403 |
| H12 | -1.387 | -0.737 | -0.395 |
| H13 | 0.993 | -0.559 | 0.509 |
| H14 | 0.098 | 1.580 | -1.504 |
| H15 | 2.592 | -0.270 | -1.272 |
| H16 | 2.231 | 0.884 | -2.658 |

C6 [C@H]: H13, Cl7, C8 anticlockwise seen from C5

CO[C@H]1O[C@@H]1c1cccs1:

| atom | x (Å) | y (Å) | z (Å) |
| --- | --- | --- | --- |
| C1 | -2.076 | -2.926 | 0.771 |
| O2 | -0.919 | -2.162 | 1.086 |
| C3 | -0.788 | -1.081 | 0.264 |
| O4 | -1.580 | 0.058 | 0.568 |
| C5 | -0.155 | 0.119 | 0.797 |
| C6 | 0.602 | 1.062 | -0.041 |
| C7 | 1.838 | 1.594 | 0.207 |
| C8 | 2.296 | 2.426 | -0.850 |
| C9 | 1.393 | 2.510 | -1.871 |
| S10 | -0.016 | 1.590 | -1.555 |
| H11 | -2.044 | -3.266 | -0.266 |
| H12 | -2.979 | -2.336 | 0.932 |
| H13 | -2.076 | -3.784 | 1.435 |
| H14 | -0.736 | -1.310 | -0.797 |
| H15 | 0.128 | 0.085 | 1.843 |
| H16 | 2.396 | 1.394 | 1.109 |
| H17 | 3.242 | 2.945 | -0.849 |
| H18 | 1.470 | 3.080 | -2.781 |

C=C(C)C(=O)CC(=O)P(C)C:

| atom | x (Å) | y (Å) | z (Å) |
| --- | --- | --- | --- |
| C1 | -0.478 | -2.705 | -0.331 |
| C2 | -1.271 | -1.875 | 0.359 |
| C3 | -2.010 | -2.279 | 1.597 |
| C4 | -1.452 | -0.462 | -0.066 |
| O5 | -2.168 | 0.286 | 0.572 |
| C6 | -0.707 | 0.049 | -1.290 |
| C7 | 0.787 | 0.220 | -1.028 |
| O8 | 1.609 | -0.301 | -1.751 |
| P9 | 1.290 | 1.146 | 0.496 |
| C10 | 2.934 | 1.710 | -0.072 |
| C11 | 0.275 | 2.667 | 0.309 |
| H12 | 0.059 | -2.394 | -1.215 |
| H13 | -0.339 | -3.727 | -0.006 |
| H14 | -3.082 | -2.153 | 1.463 |
| H15 | -1.721 | -1.643 | 2.434 |
| H16 | -1.798 | -3.316 | 1.846 |
| H17 | -0.818 | -0.620 | -2.141 |
| H18 | -1.136 | 1.021 | -1.531 |
| H19 | 3.365 | 2.356 | 0.690 |
| H20 | 2.876 | 2.246 | -1.018 |
| H21 | 3.577 | 0.842 | -0.199 |
| H22 | -0.772 | 2.427 | 0.486 |
| H23 | 0.390 | 3.127 | -0.673 |
| H24 | 0.593 | 3.378 | 1.069 |

COC(CP(C)C)(OC)c1ccc(Cl)cc1:

| atom | x (Å) | y (Å) | z (Å) |
| --- | --- | --- | --- |
| C1 | -2.087 | -2.363 | 0.973 |
| O2 | -0.946 | -2.032 | 0.199 |
| C3 | -0.301 | -0.832 | 0.571 |
| C4 | -1.272 | 0.351 | 0.569 |
| P5 | -0.512 | 2.038 | 0.711 |
| C6 | -2.070 | 2.943 | 1.081 |
| C7 | -0.369 | 2.493 | -1.066 |
| O8 | 0.196 | -0.911 | 1.884 |
| C9 | 1.004 | -2.051 | 2.141 |
| C10 | 0.809 | -0.626 | -0.446 |
| C11 | 0.640 | -1.022 | -1.771 |
| C12 | 1.606 | -0.727 | -2.726 |
| C13 | 2.747 | -0.036 | -2.344 |
| Cl14 | 3.951 | 0.341 | -3.531 |
| C15 | 2.940 | 0.357 | -1.026 |
| C16 | 1.965 | 0.062 | -0.082 |
| H17 | -2.300 | -3.408 | 0.768 |
| H18 | -1.894 | -2.235 | 2.039 |
| H19 | -2.952 | -1.761 | 0.691 |
| H20 | -1.877 | 0.299 | -0.340 |
| H21 | -1.932 | 0.242 | 1.431 |
| H22 | -1.880 | 4.015 | 1.038 |
| H23 | -2.863 | 2.699 | 0.371 |
| H24 | -2.407 | 2.702 | 2.089 |
| H25 | 0.447 | 1.946 | -1.535 |
| H26 | -1.294 | 2.291 | -1.609 |
| H27 | -0.147 | 3.558 | -1.134 |
| H28 | 0.408 | -2.963 | 2.146 |
| H29 | 1.798 | -2.155 | 1.401 |
| H30 | 1.440 | -1.893 | 3.124 |
| H31 | -0.251 | -1.561 | -2.053 |
| H32 | 1.478 | -1.028 | -3.755 |
| H33 | 3.836 | 0.892 | -0.750 |
| H34 | 2.093 | 0.377 | 0.943 |

NC(=O)CN(C=O)C[C@H]1CO1:

| atom | x (Å) | y (Å) | z (Å) |
| --- | --- | --- | --- |
| N1 | 0.517 | -1.512 | 1.897 |
| C2 | -0.449 | -0.611 | 1.621 |
| O3 | -1.642 | -0.847 | 1.678 |
| C4 | 0.080 | 0.765 | 1.218 |
| N5 | 0.871 | 0.759 | -0.001 |
| C6 | 2.186 | 0.463 | 0.067 |
| O7 | 2.770 | 0.148 | 1.093 |
| C8 | 0.203 | 0.946 | -1.275 |
| C9 | -0.635 | -0.248 | -1.649 |
| C10 | -2.049 | -0.309 | -1.301 |
| O11 | -1.629 | -0.002 | -2.638 |
| H12 | 0.244 | -2.434 | 2.184 |
| H13 | 1.488 | -1.236 | 1.881 |
| H14 | 0.708 | 1.153 | 2.020 |
| H15 | -0.778 | 1.414 | 1.075 |
| H16 | 2.696 | 0.537 | -0.902 |
| H17 | -0.436 | 1.830 | -1.231 |
| H18 | 0.964 | 1.120 | -2.036 |
| H19 | -0.091 | -1.179 | -1.770 |
| H20 | -2.522 | -1.272 | -1.174 |
| H21 | -2.498 | 0.513 | -0.760 |

COC[C@](O)(C#N)c1ccccc1:

| atom | x (Å) | y (Å) | z (Å) |
| --- | --- | --- | --- |
| C1 | 1.687 | 2.494 | -2.317 |
| O2 | 1.277 | 2.221 | -0.994 |
| C3 | 0.724 | 0.936 | -0.866 |
| C4 | 0.292 | 0.778 | 0.593 |
| O5 | -0.543 | 1.853 | 0.949 |
| C6 | 1.507 | 0.779 | 1.447 |
| N7 | 2.464 | 0.767 | 2.097 |
| C8 | -0.461 | -0.527 | 0.750 |
| C9 | 0.230 | -1.728 | 0.898 |
| C10 | -0.464 | -2.930 | 0.956 |
| C11 | -1.853 | -2.937 | 0.871 |
| C12 | -2.542 | -1.739 | 0.730 |
| C13 | -1.851 | -0.533 | 0.668 |
| H14 | 0.842 | 2.432 | -3.008 |
| H15 | 2.089 | 3.502 | -2.327 |
| H16 | 2.461 | 1.792 | -2.636 |
| H17 | -0.167 | 0.827 | -1.494 |
| H18 | 1.448 | 0.159 | -1.131 |
| H19 | -0.131 | 2.645 | 0.585 |
| H20 | 1.309 | -1.723 | 0.984 |
| H21 | 0.078 | -3.857 | 1.076 |
| H22 | -2.393 | -3.872 | 0.922 |
| H23 | -3.622 | -1.738 | 0.673 |
| H24 | -2.381 | 0.402 | 0.569 |

O=C(O)CCC(=O)C[C@H]1CO1:

| atom | x (Å) | y (Å) | z (Å) |
| --- | --- | --- | --- |
| O1 | -0.174 | 0.473 | -2.167 |
| C2 | -1.157 | -0.219 | -2.249 |
| O3 | -1.509 | -0.855 | -3.380 |
| C4 | -2.128 | -0.474 | -1.131 |
| C5 | -1.695 | 0.254 | 0.125 |
| C6 | -0.378 | -0.290 | 0.647 |
| O7 | -0.093 | -1.460 | 0.521 |
| C8 | 0.530 | 0.692 | 1.341 |
| C9 | 1.778 | 0.055 | 1.872 |
| C10 | 3.008 | 0.059 | 1.093 |
| O11 | 2.835 | 0.960 | 2.194 |
| H12 | -0.833 | -0.644 | -4.036 |
| H13 | -2.163 | -1.550 | -0.962 |
| H14 | -3.120 | -0.166 | -1.460 |
| H15 | -1.607 | 1.325 | -0.053 |
| H16 | -2.437 | 0.114 | 0.916 |
| H17 | 0.787 | 1.475 | 0.623 |
| H18 | -0.030 | 1.181 | 2.143 |
| H19 | 1.638 | -0.741 | 2.593 |
| H20 | 3.743 | -0.718 | 1.251 |
| H21 | 3.007 | 0.527 | 0.116 |

CC(C)(C)[C@H]1CC[C@H]1S(C)(=O)=O:

| atom | x (Å) | y (Å) | z (Å) |
| --- | --- | --- | --- |
| C1 | 1.536 | -1.089 | 1.032 |
| C2 | 0.406 | -1.529 | 0.101 |
| C3 | -0.217 | -2.805 | 0.675 |
| C4 | 0.968 | -1.822 | -1.288 |
| C5 | -0.739 | -0.523 | -0.027 |
| C6 | -1.482 | 0.051 | 1.197 |
| C7 | -1.831 | 1.292 | 0.352 |
| C8 | -0.680 | 0.925 | -0.621 |
| S9 | 0.758 | 1.924 | -0.334 |
| C10 | 0.252 | 3.490 | -0.987 |
| O11 | 1.836 | 1.451 | -1.156 |
| O12 | 0.961 | 2.088 | 1.079 |
| H13 | 2.107 | -0.260 | 0.625 |
| H14 | 1.160 | -0.798 | 2.013 |
| H15 | 2.221 | -1.927 | 1.173 |
| H16 | -1.022 | -3.173 | 0.037 |
| H17 | -0.624 | -2.630 | 1.672 |
| H18 | 0.537 | -3.589 | 0.753 |
| H19 | 1.424 | -0.933 | -1.721 |
| H20 | 1.732 | -2.600 | -1.229 |
| H21 | 0.182 | -2.177 | -1.958 |
| H22 | -1.492 | -1.007 | -0.659 |
| H23 | -0.793 | 0.317 | 1.996 |
| H24 | -2.307 | -0.533 | 1.597 |
| H25 | -1.767 | 2.258 | 0.847 |
| H26 | -2.794 | 1.199 | -0.149 |
| H27 | -0.864 | 1.008 | -1.691 |
| H28 | -0.615 | 3.855 | -0.444 |
| H29 | 1.100 | 4.151 | -0.830 |
| H30 | 0.046 | 3.386 | -2.049 |